**Tautomeric equilibria, computed (gas phase, 298.15 K, machine-learned potential, ±3 kJ/mol)**

tautomer A	tautomer B	ΔH (A to B) (kJ/mol)	ΔG (A to B) (kJ/mol)	B at equilibrium (%)
N#CCOC(=O)c1cccc(O)c1	N#CCOC(=O)C1=CC=CC(=O)C1	78	74	<1
N#Cc1cccc(C(=O)OCC(N)=O)c1	N#Cc1cccc(C(=O)OC=C(N)O)c1	100	97	<1
N#Cc1cccc(C(=O)OCC(N)=O)c1	N#Cc1cccc(C(=O)OCC(=N)O)c1	48	46	<1
N#Cc1cccc(C(=O)OC[N+](=O)[O-])c1	N#Cc1cccc(C(=O)OC=[N+]([O-])O)c1	67	64	<1
NC(=O)COC(=O)c1cccc(C(F)(F)F)c1	NC(O)=COC(=O)c1cccc(C(F)(F)F)c1	100	97	<1
NC(=O)COC(=O)c1cccc(C(F)(F)F)c1	N=C(O)COC(=O)c1cccc(C(F)(F)F)c1	48	47	<1
NC(=O)COC(=O)c1cccc(C2CC2)c1	N=C(O)COC(=O)c1cccc(C2CC2)c1	49	49	<1
NC(=O)COC(=O)c1cccc(C2CC2)c1	NC(O)=COC(=O)c1cccc(C2CC2)c1	103	100	<1
NC(=O)COC(=O)c1cccc(C=O)c1	N=C(O)COC(=O)c1cccc(C=O)c1	50	53	<1
NC(=O)COC(=O)c1cccc(C=O)c1	NC(O)=COC(=O)c1cccc(C=O)c1	104	104	<1
NC(=O)COC(=O)c1cccc(CO)c1	NC(O)=COC(=O)c1cccc(CO)c1	103	103	<1
NC(=O)COC(=O)c1cccc(CO)c1	N=C(O)COC(=O)c1cccc(CO)c1	49	53	<1
NC(=O)COC(=O)c1cccc(Cl)c1	NC(O)=COC(=O)c1cccc(Cl)c1	101	97	<1
NC(=O)COC(=O)c1cccc(Cl)c1	N=C(O)COC(=O)c1cccc(Cl)c1	48	47	<1
NC(=O)COC(=O)c1cccc(F)c1	N=C(O)COC(=O)c1cccc(F)c1	48	48	<1
NC(=O)COC(=O)c1cccc(F)c1	NC(O)=COC(=O)c1cccc(F)c1	102	98	<1
NC(=O)COC(=O)c1cccc([N+](=O)[O-])c1	N=C(O)COC(=O)c1cccc([N+](=O)[O-])c1	53	59	<1
NC(=O)COC(=O)c1cccc([N+](=O)[O-])c1	NC(O)=COC(=O)c1cccc([N+](=O)[O-])c1	101	102	<1
NC(=O)COC(=O)c1ccccc1	NC(O)=COC(=O)c1ccccc1	101	101	<1
NC(=O)COC(=O)c1ccccc1	N=C(O)COC(=O)c1ccccc1	48	48	<1
NC(=O)c1cccc(C(=O)OCBr)c1	N=C(O)c1cccc(C(=O)OCBr)c1	50	52	<1